## Conformers (computed, gas phase, atoms numbered as in the SMILES, hydrogens last, ±0.1 kcal/mol)

### N[C@H](F)NC(=O)c1ccccc1

{"conformer": "1", "shape": "H13-N1-C2-F3 -57°; N1-C2-N4-C5 49°; C2-N4-C5-O6 -8°; N4-C5-C7-C8 -157°; hydrogen bond N1-H···O6 2.08 Å", "delta_e_kcal_per_mol": 0.00}
{"conformer": "2", "shape": "H13-N1-C2-F3 -71°; N1-C2-N4-C5 -158°; C2-N4-C5-O6 -6°; N4-C5-C7-C8 -161°", "delta_e_kcal_per_mol": 0.20}
{"conformer": "3", "shape": "H13-N1-C2-F3 -175°; N1-C2-N4-C5 -146°; C2-N4-C5-O6 7°; N4-C5-C7-C8 -156°", "delta_e_kcal_per_mol": 0.91}
{"conformer": "4", "shape": "H13-N1-C2-F3 -162°; N1-C2-N4-C5 -74°; C2-N4-C5-O6 8°; N4-C5-C7-C8 -19°", "delta_e_kcal_per_mol": 1.50}
{"conformer": "5", "shape": "H13-N1-C2-F3 70°; N1-C2-N4-C5 -127°; C2-N4-C5-O6 -151°; N4-C5-C7-C8 -150°", "delta_e_kcal_per_mol": 3.16}

### N[C@H](NC(=O)c1ccccc1)C1CC1

{"conformer": "1", "shape": "H15-N1-C2-N3 -59°; N1-C2-N3-C4 67°; C2-N3-C4-O5 -6°; N3-C4-C6-C7 -160°; N1-C2-C12-C13 -86°", "delta_e_kcal_per_mol": 0.00}
{"conformer": "2", "shape": "H15-N1-C2-N3 168°; N1-C2-N3-C4 150°; C2-N3-C4-O5 -1°; N3-C4-C6-C7 -158°; N1-C2-C12-C13 -160°", "delta_e_kcal_per_mol": 0.32}
{"conformer": "3", "shape": "H15-N1-C2-N3 -75°; N1-C2-N3-C4 144°; C2-N3-C4-O5 0°; N3-C4-C6-C7 157°; N1-C2-C12-C13 -92°", "delta_e_kcal_per_mol": 0.41}
{"conformer": "4", "shape": "H15-N1-C2-N3 -55°; N1-C2-N3-C4 -61°; C2-N3-C4-O5 5°; N3-C4-C6-C7 157°; N1-C2-C12-C13 -153°", "delta_e_kcal_per_mol": 1.89}
{"conformer": "5", "shape": "H15-N1-C2-N3 -53°; N1-C2-N3-C4 129°; C2-N3-C4-O5 1°; N3-C4-C6-C7 -28°; N1-C2-C12-C13 160°", "delta_e_kcal_per_mol": 1.92}

### NC[C@H](Cl)NC(=O)c1ccccc1

{"conformer": "1", "shape": "H14-N1-C2-C3 -74°; N1-C2-C3-Cl4 70°; C2-C3-N5-C6 -154°; C3-N5-C6-O7 8°; N5-C6-C8-C9 -159°", "delta_e_kcal_per_mol": 0.00}
{"conformer": "2", "shape": "H14-N1-C2-C3 -61°; N1-C2-C3-Cl4 -59°; C2-C3-N5-C6 -151°; C3-N5-C6-O7 8°; N5-C6-C8-C9 160°", "delta_e_kcal_per_mol": 2.45}
{"conformer": "3", "shape": "H14-N1-C2-C3 57°; N1-C2-C3-Cl4 -59°; C2-C3-N5-C6 -142°; C3-N5-C6-O7 11°; N5-C6-C8-C9 30°", "delta_e_kcal_per_mol": 2.73}
{"conformer": "4", "shape": "H14-N1-C2-C3 -75°; N1-C2-C3-Cl4 69°; C2-C3-N5-C6 -176°; C3-N5-C6-O7 -148°; N5-C6-C8-C9 -138°", "delta_e_kcal_per_mol": 4.10}

### NC[C@H](NC(=O)c1ccccc1)C(=O)O

{"conformer": "1", "shape": "H16-N1-C2-C3 75°; N1-C2-C3-N4 52°; C2-C3-N4-C5 160°; C3-N4-C5-O6 6°; N4-C5-C7-C8 17°; hydrogen bond O15-H···O6 1.73 Å", "delta_e_kcal_per_mol": 0.00}
{"conformer": "2", "shape": "H16-N1-C2-C3 66°; N1-C2-C3-N4 50°; C2-C3-N4-C5 176°; C3-N4-C5-O6 -11°; N4-C5-C7-C8 -21°", "delta_e_kcal_per_mol": 4.57}
{"conformer": "3", "shape": "H16-N1-C2-C3 -54°; N1-C2-C3-N4 -162°; C2-C3-N4-C5 82°; C3-N4-C5-O6 -5°; N4-C5-C7-C8 21°", "delta_e_kcal_per_mol": 5.00}
{"conformer": "4", "shape": "H16-N1-C2-C3 -72°; N1-C2-C3-N4 98°; C2-C3-N4-C5 -59°; C3-N4-C5-O6 11°; N4-C5-C7-C8 159°; hydrogen bond N1-H···O6 2.01 Å; hydrogen bond O15-H···N1 1.67 Å", "delta_e_kcal_per_mol": 5.58}
{"conformer": "5", "shape": "H16-N1-C2-C3 -75°; N1-C2-C3-N4 57°; C2-C3-N4-C5 76°; C3-N4-C5-O6 -9°; N4-C5-C7-C8 -25°; hydrogen bond O15-H···N1 1.75 Å", "delta_e_kcal_per_mol": 6.14}